Conformers, computed (gas phase, atoms numbered as in the SMILES, hydrogens last, from a machine-learned potential, ±0.1 kcal/mol)

**O=C(O)/C=C/c1cccc(CC(=O)O)c1**

conformer,shape,relative energy (kcal/mol)
1,O1-C2-O3-H16 0°; O1-C2-C4-C5 1°; C4-C5-C6-C7 -3°; C9-C10-C11-C12 -97°; C10-C11-C12-O13 -93°,0.00
2,O1-C2-O3-H16 0°; O1-C2-C4-C5 0°; C4-C5-C6-C7 170°; C9-C10-C11-C12 -119°; C10-C11-C12-O13 -13°,0.11
3,O1-C2-O3-H16 0°; O1-C2-C4-C5 -1°; C4-C5-C6-C7 -176°; C9-C10-C11-C12 98°; C10-C11-C12-O13 4°,0.23
4,O1-C2-O3-H16 0°; O1-C2-C4-C5 180°; C4-C5-C6-C7 176°; C9-C10-C11-C12 76°; C10-C11-C12-O13 -97°,0.24
5,O1-C2-O3-H16 0°; O1-C2-C4-C5 -180°; C4-C5-C6-C7 5°; C9-C10-C11-C12 -97°; C10-C11-C12-O13 -98°,0.30

**CP(C)[SiH2]CCCl**

conformer,shape,relative energy (kcal/mol)
1,C1-P2-Si4-C5 -72°; P2-Si4-C5-C6 -61°; Si4-C5-C6-Cl7 180°,0.00
2,C1-P2-Si4-C5 -72°; P2-Si4-C5-C6 -178°; Si4-C5-C6-Cl7 -180°,0.26
3,C1-P2-Si4-C5 -50°; P2-Si4-C5-C6 180°; Si4-C5-C6-Cl7 -180°,0.42
4,C1-P2-Si4-C5 -177°; P2-Si4-C5-C6 -50°; Si4-C5-C6-Cl7 -61°,0.80
5,C1-P2-Si4-C5 44°; P2-Si4-C5-C6 -90°; Si4-C5-C6-Cl7 179°,0.97

**CN(C)c1nnc([C@H](O)C(F)(F)n2nnc(Cl)n2)c(C(C)(C)C)n1**

conformer,shape,relative energy (kcal/mol)
1,C1-N2-C4-N5 11°; N6-C7-C8-O9 41°; C7-C8-O9-H32 -37°; C7-C8-C10-F11 68°; C8-C10-N13-N14 -131°; hydrogen bond O9-H···N6 2.14 Å,0.00
2,C1-N2-C4-N5 -167°; N6-C7-C8-O9 27°; C7-C8-O9-H32 -27°; C7-C8-C10-F11 63°; C8-C10-N13-N14 -129°; hydrogen bond O9-H···N6 1.99 Å,0.21
3,C1-N2-C4-N5 -168°; N6-C7-C8-O9 27°; C7-C8-O9-H32 -27°; C7-C8-C10-F11 65°; C8-C10-N13-N14 40°; hydrogen bond O9-H···N6 1.98 Å,0.42
4,C1-N2-C4-N5 169°; N6-C7-C8-O9 29°; C7-C8-O9-H32 -27°; C7-C8-C10-F11 -69°; C8-C10-N13-N14 -89°; hydrogen bond O9-H···N6 1.98 Å,0.43
5,C1-N2-C4-N5 170°; N6-C7-C8-O9 28°; C7-C8-O9-H32 -29°; C7-C8-C10-F11 -55°; C8-C10-N13-N14 40°; hydrogen bond O9-H···N6 1.99 Å,0.62

**O=C(Nc1ccccn1)c1cc(C(F)(F)F)ncn1**

conformer,shape,relative energy (kcal/mol)
1,O1-C2-N3-C4 0°; C2-N3-C4-C5 0°; O1-C2-C10-C11 0°; C11-C12-C13-F14 60°,0.00
2,O1-C2-N3-C4 1°; C2-N3-C4-C5 -163°; O1-C2-C10-C11 -4°; C11-C12-C13-F14 -121°; hydrogen bond N3-H···N19 2.12 Å,6.39

**CC(C)(C)C/C(CCO)=N/O**

conformer,shape,relative energy (kcal/mol)
1,C1-C2-C5-C6 55°; C2-C5-C6-C7 -92°; C5-C6-C7-C8 -91°; C6-C7-C8-O9 -69°; C7-C8-O9-H27 9°; hydrogen bond O9-H···O11 1.96 Å,0.00
2,C1-C2-C5-C6 175°; C2-C5-C6-C7 -90°; C5-C6-C7-C8 -96°; C6-C7-C8-O9 177°; C7-C8-O9-H27 68°,0.75
3,C1-C2-C5-C6 61°; C2-C5-C6-C7 -84°; C5-C6-C7-C8 131°; C6-C7-C8-O9 -32°; C7-C8-O9-H27 75°; hydrogen bond O9-H···O11 2.28 Å,1.01
4,C1-C2-C5-C6 174°; C2-C5-C6-C7 -91°; C5-C6-C7-C8 -98°; C6-C7-C8-O9 176°; C7-C8-O9-H27 174°,1.10

**CC(C)(C)C/C(CCO)=N\O**

conformer,shape,relative energy (kcal/mol)
1,C1-C2-C5-C6 -63°; C2-C5-C6-C7 -92°; C5-C6-C7-C8 172°; C6-C7-C8-O9 66°; C7-C8-O9-H27 -62°; hydrogen bond O9-H···N10 2.11 Å,0.00
2,C1-C2-C5-C6 -63°; C2-C5-C6-C7 -92°; C5-C6-C7-C8 -180°; C6-C7-C8-O9 -63°; C7-C8-O9-H27 66°; hydrogen bond O9-H···N10 2.19 Å,0.04
3,C1-C2-C5-C6 -62°; C2-C5-C6-C7 -91°; C5-C6-C7-C8 -93°; C6-C7-C8-O9 -68°; C7-C8-O9-H27 36°; hydrogen bond O9-H···N10 2.18 Å,0.82
4,C1-C2-C5-C6 58°; C2-C5-C6-C7 -92°; C5-C6-C7-C8 -82°; C6-C7-C8-O9 173°; C7-C8-O9-H27 63°,2.55